# Geometry and vibrations of NS(=O)(=O)[C@@]1(B(O)O)C[C@@H](NS(=O)(=O)c2ccoc2)O[C@@H]1F, C8H12BFN2O8S2, computed (isolated molecules, Å, at the energy minimum)

34
NS(=O)(=O)[C@@]1(B(O)O)C[C@@H](NS(=O)(=O)c2ccoc2)O[C@@H]1F C8H12BFN2O8S2
C -0.765 -1.640 -0.535
S -2.229 -1.897 -1.523
H 1.337 -3.975 0.659
H -2.013 -3.800 0.361
C -1.139 -0.647 0.604
O -2.587 -0.666 -2.143
C 1.488 2.601 2.465
O -0.435 0.506 0.398
H 1.526 -0.198 0.363
C 0.772 0.183 -0.326
H 1.143 -1.511 -1.626
O -3.159 -2.601 -0.688
N -1.823 -2.921 -2.718
H -1.234 -2.531 -3.438
H -2.196 -0.416 0.699
N 1.290 1.346 -0.958
S 2.299 2.359 -0.143
C -0.078 4.118 2.409
O 0.604 3.270 3.232
B -0.255 -3.024 0.109
C 0.355 4.005 1.133
H 0.015 4.558 0.276
O 1.089 -3.158 0.219
H 2.122 1.882 2.949
F -0.752 -1.228 1.811
O 3.317 1.540 0.424
H -1.590 -3.858 -2.425
H -0.116 -0.376 -2.182
O -1.081 -4.029 0.472
C 0.315 -0.880 -1.316
H -0.822 4.729 2.883
O 2.574 3.409 -1.063
C 1.384 3.009 1.175
H 0.644 1.841 -1.559

Harmonic vibrations (cm^-1): 14, 22, 29, 48, 52, 79, 96, 109, 133, 141, 156, 164, 175, 244, 270, 278, 283, 295, 332, 350, 358, 380, 391, 419, 454, 465, 478, 492, 517, 529, 542, 553, 572, 596, 615, 641, 643, 661, 673, 687, 742, 751, 805, 837, 872, 873, 882, 888, 907, 946, 969, 983, 1021, 1029, 1038, 1052, 1066, 1090, 1104, 1121, 1138, 1162, 1184, 1196, 1202, 1209, 1250, 1255, 1264, 1303, 1340, 1355, 1378, 1387, 1396, 1399, 1406, 1423, 1466, 1488, 1498, 1541, 1588, 1599, 3063, 3098, 3139, 3154, 3270, 3295, 3300, 3547, 3564, 3673, 3732, 3850
Zero-point energy: 6.573 eV
Entropy at 298.15 K (vibrations below 60 cm^-1 counted as 60): 629.5 J/(mol K)
Rotational constants (GHz): 0.461, 0.143, 0.140